Computed forces (hartree/bohr, ±0.00018) and positions (bohr), a distorted molecule. Atoms in the order of the SMILES, hydrogens last

CC(=O)O[C@@H](N)C[SiH3]

Energy above the relaxed shape: 0.0167 hartree

C1: force (0.0080, -0.0590, -0.0377); at (0.851, -5.219, 1.441)
C2: force (0.0534, 0.0111, -0.0140); at (1.890, -3.044, 0.107)
O3: force (-0.0261, -0.0054, 0.0090); at (3.834, -3.021, -1.178)
O4: force (-0.0203, 0.0209, -0.0014); at (0.606, -0.993, 0.618)
C5: force (0.0063, -0.0115, 0.0163); at (1.438, 1.414, -0.611)
N6: force (0.0477, -0.0156, 0.0088); at (1.077, 1.419, -3.280)
C7: force (0.0276, 0.0145, -0.0637); at (-0.102, 3.431, 0.812)
Si8: force (-0.0281, 0.0018, 0.0136); at (-3.539, 3.120, 0.619)
H9: force (-0.0056, 0.0211, 0.0044); at (2.112, -6.915, 1.264)
H10: force (-0.0044, 0.0052, 0.0049); at (-0.834, -5.846, 0.422)
H11: force (-0.0088, 0.0094, 0.0315); at (0.415, -4.878, 3.325)
H12: force (-0.0154, 0.0059, -0.0086); at (3.488, 1.458, -0.138)
H13: force (-0.0164, 0.0211, 0.0075); at (2.169, -0.047, -4.035)
H14: force (-0.0275, -0.0043, -0.0078); at (-0.705, 1.211, -3.739)
H15: force (-0.0092, -0.0132, 0.0178); at (0.496, 5.197, -0.248)
H16: force (0.0086, 0.0029, 0.0286); at (0.528, 3.546, 2.683)
H17: force (0.0012, 0.0038, -0.0035); at (-4.437, 1.239, 2.515)
H18: force (0.0029, 0.0035, -0.0001); at (-4.466, 2.216, -1.866)
H19: force (0.0061, -0.0121, -0.0057); at (-4.758, 5.636, 1.285)